Bond dissociation enthalpies, computed (gas phase, 298.15 K, from a machine-learned potential, ±0.5 kcal/mol):

**C=CCNC=CC#CC**

bond	radicals formed	bond dissociation enthalpy (kcal/mol)
C-N	[CH2]C=C + CC#CC=C[NH]	53.7
C-H	C=C[CH]NC=CC#CC + [H]	76.4
N-H	C=CC[N]C=CC#CC + [H]	83.0
C-H	[CH2]C#CC=CNCC=C + [H]	86.6
C-C	[CH]=C + [CH2]NC=CC#CC	91.3
C-H	C=CCNC=[C]C#CC + [H]	104.8
C-N	C=CC[NH] + [CH]=CC#CC	105.1
C-H	C=[C]CNC=CC#CC + [H]	108.0
C-H	C=CCN[C]=CC#CC + [H]	108.9
C-C	[C]#CC=CNCC=C + [CH3]	109.2
C-H	[CH]=CCNC=CC#CC + [H]	112.1
C-C	[CH]=CNCC=C + [C]#CC	141.8

**C=CCNC=CC(=C)C**

bond	radicals formed	bond dissociation enthalpy (kcal/mol)
C-N	[CH2]C=C + C=C(C)C=C[NH]	51.2
C-H	C=C[CH]NC=CC(=C)C + [H]	78.1
N-H	C=CC[N]C=CC(=C)C + [H]	80.4
C-C	C=[C]C=CNCC=C + [CH3]	90.3
C-H	[CH2]C(=C)C=CNCC=C + [H]	90.7
C-C	[CH]=C + [CH2]NC=CC(=C)C	91.0
C-N	C=CC[NH] + [CH]=CC(=C)C	100.5
C-H	C=CCN[C]=CC(=C)C + [H]	106.3
C-H	C=CCNC=[C]C(=C)C + [H]	107.5
C-H	C=[C]CNC=CC(=C)C + [H]	108.3
C-H	[CH]=C(C)C=CNCC=C + [H]	110.8
C-H	[CH]=CCNC=CC(=C)C + [H]	111.4
C-C	[CH]=CNCC=C + C=[C]C	114.8

**C=CCNC=CC(=O)O**

bond	radicals formed	bond dissociation enthalpy (kcal/mol)
C-N	[CH2]C=C + [NH]C=CC(=O)O	64.3
C-H	C=C[CH]NC=CC(=O)O + [H]	77.2
C-C	[CH]=C + [CH2]NC=CC(=O)O	91.2
N-H	C=CC[N]C=CC(=O)O + [H]	93.7
C-H	C=[C]CNC=CC(=O)O + [H]	108.8
C-H	C=CCN[C]=CC(=O)O + [H]	109.6
C-N	C=CC[NH] + [CH]=CC(=O)O	110.4
O-H	C=CCNC=CC([O])=O + [H]	110.7
C-O	C=CCNC=C[C]=O + [OH]	110.8
C-H	[CH]=CCNC=CC(=O)O + [H]	112.5
C-C	[CH]=CNCC=C + O=[C]O	114.6
C-H	C=CCNC=[C]C(=O)O + [H]	117.0

**C=CCNC=CC1CC1**

bond	radicals formed	bond dissociation enthalpy (kcal/mol)
C-N	[CH2]C=C + [NH]C=CC1CC1	54.4
C-H	C=C[CH]NC=CC1CC1 + [H]	77.5
N-H	C=CC[N]C=CC1CC1 + [H]	83.7
C-C	[CH]=C + [CH2]NC=CC1CC1	91.4
C-H	C=CCNC=C[C]1CC1 + [H]	91.7
C-N	C=CC[NH] + [CH]=CC1CC1	99.0
C-H	C=[C]CNC=CC1CC1 + [H]	107.5
C-H	C=CCN[C]=CC1CC1 + [H]	107.7
C-H	C=CCNC=[C]C1CC1 + [H]	108.2
C-H	C=CCNC=CC1[CH]C1 + [H]	108.7
C-C	[CH]=CNCC=C + [CH]1CC1	110.6
C-H	[CH]=CCNC=CC1CC1 + [H]	111.3